## Electron affinities of radicals (computed, isolated molecules, 298.15 K, ±2 kJ/mol)

radical	anion	electron affinity (kJ/mol)
CCOC(=O)[CH]O	CCOC(=O)[CH-]O	112.8
CCOC(=O)C[O]	CCOC(=O)C[O-]	226.7
[CH2]C(=O)OC(=C)C1CO1	C=C(OC([CH2-])=O)C1CO1	208.8
[CH2]C(=O)C1CC(S)CO1	[CH2-]C(=O)C1CC(S)CO1	212.9
CC(=O)[C]1CC(S)CO1	CC(=O)[C-]1CC(S)CO1	126.2
CC(=O)C1CC([S])CO1	CC(=O)C1CC([S-])CO1	250.4